# Enthalpies of isomers (computed, isolated molecules, 298.15 K)

## C15H13NS (±0.03 eV)

isomer                                  enthalpy above the lowest of these (eV)
CSc1cc2cccc(-c3ccccc3)c2[nH]1           0.000
CSc1cccc(Cc2ccc(C#N)cc2)c1              0.438
c1ccc(CNc2scc3ccccc23)cc1               0.782
CSc1c[nH]c2cc(-c3ccccc3)ccc12           0.041
CCc1ccc(Sc2ccccc2)cc1C#N                0.422
c1csc([C@H]2C=C[C@@H](c3ccncc3)C=C2)c1  1.489

## C12H12N2S (±0.011 eV)

isomer                             enthalpy above the lowest of these (eV)
Nc1ccc([C@@H]2N[C@H]2c2cccs2)cc1   0.000
Nc1ccc([C@@H]2N[C@@H]2c2cccs2)cc1  0.011

## C4H10BrN (±0.013 eV)

isomer          enthalpy above the lowest of these (eV)
CCC[C@@H](N)Br  0.000
CC[C@@H](Br)CN  0.165
NCCCCBr         0.308
CC(C)(N)CBr     0.014
C[C@@H](CN)CBr  0.222
CC(C)(Br)CN     0.029
C[C@@H](N)CCBr  0.168
CC[C@@H](N)CBr  0.167